## Computed vibrations (isolated molecules, harmonic)

### O=C1N[C@H](O)[C@@H]1c1ccncc1, C8H8N2O2

Frequencies (harmonic, cm-1): 21, 82, 104, 130, 230, 290, 330, 382, 394, 444, 496, 515, 543, 642, 676, 708, 750, 779, 802, 853, 895, 930, 967, 986, 1004, 1007, 1015, 1096, 1110, 1142, 1153, 1199, 1214, 1245, 1262, 1295, 1302, 1342, 1369, 1392, 1444, 1456, 1533, 1603, 1647, 1858, 3092, 3118, 3175, 3177, 3196, 3204, 3613, 3792
Zero-point energy: 97.2 kcal/mol
Entropy at 298.15 K (vibrations below 60 cm^-1 counted as 60): 413.3 J/(mol K)
Rotational constants (GHz): 1.767, 0.718, 0.570

### O=C1N[C@H](OC(F)(F)F)[C@H]1C(F)(F)F, C5H3F6NO2

Frequencies (harmonic, cm-1): 34, 47, 52, 96, 115, 125, 191, 237, 303, 353, 379, 432, 448, 503, 533, 546, 578, 596, 632, 673, 704, 746, 778, 874, 923, 976, 1008, 1084, 1087, 1158, 1166, 1196, 1211, 1233, 1266, 1288, 1314, 1325, 1388, 1401, 1444, 1896, 3121, 3146, 3632
Zero-point energy: 60.4 kcal/mol
Entropy at 298.15 K (vibrations below 60 cm^-1 counted as 60): 467.2 J/(mol K)
Rotational constants (GHz): 1.205, 0.411, 0.348

### O=C1N[C@H](OC(F)(F)F)[C@H]1O, C4H4F3NO3

Frequencies (harmonic, cm-1): 34, 62, 69, 143, 190, 245, 288, 307, 342, 437, 481, 507, 540, 630, 649, 686, 736, 783, 898, 923, 1014, 1064, 1097, 1157, 1185, 1190, 1206, 1265, 1287, 1318, 1343, 1375, 1414, 1439, 1881, 3076, 3116, 3622, 3824
Zero-point energy: 59.8 kcal/mol
Entropy at 298.15 K (vibrations below 60 cm^-1 counted as 60): 420.9 J/(mol K)
Rotational constants (GHz): 2.454, 0.643, 0.580

### O=C1N[C@H](OC(F)(F)F)[C@@H]1O, C4H4F3NO3

Frequencies (harmonic, cm-1): 37, 55, 64, 188, 197, 234, 323, 352, 389, 458, 462, 507, 578, 625, 652, 684, 719, 806, 841, 921, 961, 1052, 1077, 1149, 1191, 1201, 1207, 1271, 1309, 1311, 1320, 1388, 1432, 1447, 1886, 3119, 3132, 3628, 3817
Zero-point energy: 60.0 kcal/mol
Entropy at 298.15 K (vibrations below 60 cm^-1 counted as 60): 416.8 J/(mol K)
Rotational constants (GHz): 2.427, 0.669, 0.603

### O=C1N[C@H](Oc2ccccc2)[C@H]1CCl, C10H10ClNO2

Frequencies (harmonic, cm-1): 30, 55, 73, 88, 110, 153, 188, 233, 291, 346, 364, 419, 458, 514, 527, 584, 613, 636, 702, 704, 733, 762, 765, 822, 834, 854, 904, 965, 979, 986, 1000, 1016, 1039, 1047, 1091, 1107, 1124, 1169, 1173, 1187, 1198, 1254, 1267, 1295, 1314, 1328, 1347, 1360, 1390, 1419, 1484, 1493, 1533, 1639, 1653, 1873, 3084, 3093, 3103, 3158, 3187, 3193, 3204, 3210, 3216, 3623
Zero-point energy: 116.6 kcal/mol
Entropy at 298.15 K (vibrations below 60 cm^-1 counted as 60): 469.6 J/(mol K)
Rotational constants (GHz): 1.357, 0.292, 0.281

### O=C1N[C@H](Oc2ccccc2)[C@@H]1CCl, C10H10ClNO2

Frequencies (harmonic, cm-1): 27, 47, 65, 87, 110, 150, 220, 231, 261, 350, 370, 420, 461, 514, 547, 572, 619, 626, 654, 704, 764, 765, 791, 834, 836, 886, 905, 940, 979, 985, 994, 1001, 1016, 1047, 1100, 1112, 1152, 1172, 1187, 1197, 1201, 1227, 1268, 1294, 1310, 1328, 1360, 1376, 1392, 1407, 1487, 1493, 1533, 1639, 1653, 1867, 3088, 3104, 3110, 3171, 3186, 3193, 3203, 3208, 3215, 3620
Zero-point energy: 116.7 kcal/mol
Entropy at 298.15 K (vibrations below 60 cm^-1 counted as 60): 470.5 J/(mol K)
Rotational constants (GHz): 0.972, 0.366, 0.285